Computed geometry (gas phase, Å, at the energy minimum)

CC(C)(C)[C@@H](O)C(=O)CCF, C8H15FO2:

Rotational constants (GHz): 1.811, 0.647, 0.597

26
C8H15FO2
H 1.41 -2.58 -0.79
H -0.46 -0.70 2.46
H 0.96 -2.36 0.90
H -0.95 -2.96 -1.47
H 0.85 0.24 -1.77
C 0.48 3.31 0.90
H -0.18 2.06 -0.71
C -0.73 -0.24 0.63
C 0.01 -0.45 -1.81
C -1.28 -2.26 -0.71
H -1.63 0.26 0.25
H -0.88 0.12 -2.10
H 1.90 -1.12 0.07
C 0.53 2.02 0.12
H 1.10 3.26 1.79
O 0.81 0.76 2.11
H 0.77 4.16 0.28
C 0.26 0.84 1.03
C 1.09 -1.85 -0.05
H -1.48 -2.80 0.21
O -1.07 -0.99 1.77
H 0.21 -1.17 -2.60
H -2.21 -1.81 -1.05
F -0.83 3.53 1.32
C -0.21 -1.19 -0.49
H 1.53 1.90 -0.29

OCC=C=CC(F)F, C5H6F2O:

Rotational constants (GHz): 4.863, 0.745, 0.708

14
C5H6F2O
H 0.46 -1.98 0.95
H -0.24 1.99 1.23
C 0.72 -0.13 0.06
C 0.63 2.24 0.64
C 1.24 1.07 -0.04
O -2.06 -2.19 -0.15
C 0.17 -1.31 0.15
F 0.27 3.18 -0.28
H 2.14 1.25 -0.61
H -0.52 -2.70 -1.31
H -1.06 -1.04 -1.57
C -0.87 -1.80 -0.81
H -2.42 -1.41 0.29
F 1.54 2.84 1.45

CS(=O)(=O)CC(=O)[C@@H]1C[C@H](C(=O)O)CCCO1, C10H16O6S:

Rotational constants (GHz): 0.933, 0.218, 0.191

33
C10H16O6S
H -2.75 0.65 -2.35
H -3.68 1.25 -0.29
O 3.43 -2.37 -2.17
H 4.99 -1.23 -0.19
H -0.15 0.90 2.11
H -1.43 1.52 -1.61
H 0.39 0.75 -0.40
C -1.95 1.22 0.94
C -2.81 1.49 2.15
O -0.55 -1.09 -0.53
C 2.04 -1.83 -0.03
O -3.90 1.05 2.36
H 4.05 0.29 0.04
C -0.76 0.35 1.39
C 0.11 -0.10 0.23
O -2.18 2.31 3.03
O 2.20 -0.21 -2.06
C 1.43 -0.66 0.73
H -1.54 2.19 0.62
H -1.14 -0.55 1.89
H 4.93 -0.00 -1.49
C -2.04 0.62 -1.52
C -2.79 0.64 -0.19
C 4.38 -0.46 -0.67
H -3.13 -0.36 0.08
O 2.03 -0.16 1.66
H -0.41 -0.43 -2.48
H 2.72 -2.39 0.62
H -1.79 -1.46 -2.05
H 1.28 -2.47 -0.47
H -2.78 2.41 3.78
C -1.17 -0.62 -1.72
S 2.98 -1.23 -1.42

N#C[C@@H](CF)c1ccco1, C7H6FNO:

Rotational constants (GHz): 2.417, 0.929, 0.706

16
C7H6FNO
H 0.80 -1.65 -0.91
F 0.06 -0.86 -3.22
C 0.06 -0.05 -2.11
C 0.08 1.10 2.26
C 0.15 -0.09 0.37
C 1.31 1.21 1.69
C -1.28 -1.65 -0.80
C -0.01 -0.92 -0.85
N -2.30 -2.19 -0.75
O 1.37 0.50 0.53
H 0.98 0.53 -2.10
H -0.24 1.56 3.17
H -0.80 0.61 -2.16
C -0.68 0.25 1.40
H -1.70 -0.08 1.52
H 2.20 1.74 1.96

NS(=O)(=O)c1c(OC(F)(F)F)ccc(Cl)c1/N=C\c1nsnc1Cl, C10H5Cl2F3N4O3S2:

Rotational constants (GHz): 0.321, 0.119, 0.107

29
C10H5Cl2F3N4O3S2
O -2.49 -1.43 -0.96
S -0.38 0.67 -1.86
C 0.13 0.47 0.83
S 3.53 -2.27 0.28
H -1.16 -1.38 3.36
C -0.69 0.02 -0.22
N 2.42 -1.13 0.55
Cl 5.36 1.23 -0.50
H -0.04 2.69 -0.98
F -3.68 0.46 -1.04
C -0.07 -0.04 2.11
F -4.23 -1.26 -2.21
H -1.59 2.51 -1.63
C -1.85 -1.44 1.33
H -2.61 -2.19 1.50
O -1.35 0.20 -2.77
C 2.98 0.05 0.31
N -0.61 2.28 -1.71
H 2.89 2.20 0.27
Cl 0.94 0.50 3.40
C 2.28 1.32 0.41
C -1.04 -0.99 2.36
F -4.53 -1.25 -0.08
C 4.35 -0.09 -0.10
C -1.68 -0.93 0.06
N 4.79 -1.32 -0.16
N 1.03 1.52 0.62
O 1.02 0.47 -2.09
C -3.71 -0.87 -1.07

C#C/C(=C/C=C)C(=O)c1ccncc1, C12H9NO:

Rotational constants (GHz): 1.260, 0.424, 0.366

23
C12H9NO
C 1.15 1.42 -2.59
N -3.53 -1.27 -1.44
H -0.89 -3.06 -0.34
H 2.42 2.03 0.57
C 1.17 1.02 -1.45
C 2.72 1.46 3.11
H 3.24 2.35 2.79
C 1.19 0.50 -0.12
H 1.51 -0.18 2.56
C -1.73 0.18 -0.79
C 0.43 -0.77 0.14
H -3.66 0.77 -1.53
C -1.47 -2.19 -0.61
H 1.14 1.78 -3.59
O 0.90 -1.66 0.83
H 2.80 1.17 4.15
C -0.94 -0.92 -0.45
H -3.19 -3.29 -1.27
H -1.37 1.19 -0.67
C -3.01 -0.06 -1.27
C 1.90 1.12 0.85
C -2.76 -2.32 -1.12
C 2.01 0.73 2.24